Calculated reaction enthalpies from bond strengths (isolated molecules, 298.15 K, bond dissociation enthalpies in kcal/mol, ±0.6 kcal/mol)

CN(C)N1CCOC(C(N)=O)C1 + OO -> NC(=O)O + CN(C)N1CCOC(O)C1
Broken: C-C in CN(C)N1CCOC(C(N)=O)C1 87.8, O-O in OO 50.1
Formed: C-O in NC(=O)O 109.2, C-O in CN(C)N1CCOC(O)C1 100.8
ΔH = 137.9 - 210.0 = -72.1 kcal/mol